Binding of pairs of molecules (calculated, gas phase, best geometry found, against the relaxed molecules far apart, ±0.1 kcal/mol):

pair,binding energy (kcal/mol),closest contact
fluorine (FF) with nitrogen (N#N),0.5,F···N 2.92 Å
ClC/C=C/CBr with chloromethane (CCl),3.4,H···H 2.72 Å
CC=C=CC#N with acetaldehyde (CC=O),5.6,H···O 2.61 Å
formamide (NC=O) with toluene (Cc1ccccc1),6.0,O···H 2.46 Å
O=C(C[SiH3])CCl with toluene (Cc1ccccc1),6.8,O···H 2.53 Å
OC1=C[C@@H]1CF with formaldehyde (C=O),6.8,H···O 1.83 Å
N#C/C=C/S with acetonitrile (CC#N),7.3,H···N 2.29 Å
COCC(C)C with hydrogen fluoride (F),10.7,O···H 1.64 Å